Enthalpies of isomers, calculated (gas phase, 298.15 K):

C12H22N6O (±0.013 eV):

{"isomer": "Nc1nc(NCC[C@H]2CCC[C@H]3OCNC[C@H]23)n[nH]1", "enthalpy_above_the_lowest_of_these_ev": 0.000}
{"isomer": "Nc1nc(NCC[C@H]2CCC[C@@H]3OCNC[C@@H]23)n[nH]1", "enthalpy_above_the_lowest_of_these_ev": 0.126}
{"isomer": "Nc1nc(NCC[C@H]2CCC[C@@H]3OCNC[C@H]23)n[nH]1", "enthalpy_above_the_lowest_of_these_ev": 0.220}
{"isomer": "Nc1nc(NCC[C@H]2CCC[C@H]3OCNC[C@@H]23)n[nH]1", "enthalpy_above_the_lowest_of_these_ev": 0.292}

C9H6F3N3OS (±0.03 eV):

{"isomer": "O=C(Nc1sccc1C(F)(F)F)c1cnc[nH]1", "enthalpy_above_the_lowest_of_these_ev": 0.000}
{"isomer": "Cc1nc2cc(C(=O)CC(F)(F)F)nnc2s1", "enthalpy_above_the_lowest_of_these_ev": 0.941}
{"isomer": "N#Cc1ccc(NC(=S)NOC(F)(F)F)cc1", "enthalpy_above_the_lowest_of_these_ev": 1.924}

C9H16N2 (±0.009 eV):

{"isomer": "CN(C)[C@@H]1CC[C@H](C#N)CC1", "enthalpy_above_the_lowest_of_these_ev": 0.000}
{"isomer": "CN(C)[C@@H]1CC[C@@H](C#N)CC1", "enthalpy_above_the_lowest_of_these_ev": 0.012}